Computed tautomeric equilibria (gas phase, 298.15 K, from a machine-learned potential, ±0.5 kcal/mol)

tautomer A	tautomer B	ΔH (A to B) (kcal/mol)	ΔG (A to B) (kcal/mol)
N=C(N)C(O)OCBr	NC(N)C(=O)OCBr	-3.4	-4.0
NC(N)=C(O)OCBr	NC(N)C(=O)OCBr	-21.0	-21.1
CCNC(O)=NCSC	CCNC(=O)NCSC	-14.3	-14.4
CCN=C(O)NCSC	CCNC(=O)NCSC	-18.7	-18.3
COC(O)=CCC(C)CO	COC(=O)CCC(C)CO	-27.5	-27.1
[O-][N+](O)=C=C(O)Nc1cccc(CO)c1	O=C(C[N+](=O)[O-])Nc1cccc(CO)c1	-54.3	-54.1
[O-][N+](O)=CC(O)=Nc1cccc(CO)c1	O=C(C[N+](=O)[O-])Nc1cccc(CO)c1	-18.6	-19.0
O=C(C=[N+]([O-])O)Nc1cccc(CO)c1	O=C(C[N+](=O)[O-])Nc1cccc(CO)c1	-6.7	-7.1
O=[N+]([O-])CC(O)=Nc1cccc(CO)c1	O=C(C[N+](=O)[O-])Nc1cccc(CO)c1	-12.2	-12.4
NCS(=O)(=O)NC=C(N)O	NCS(=O)(=O)NCC(N)=O	-21.9	-22.5
N=C(O)CNS(=O)(=O)CN	NCS(=O)(=O)NCC(N)=O	-12.5	-13.5
N=C(O)C1C=C(C2CC2)N=N1	NC(=O)c1cc(C2CC2)[nH]n1	-42.5	-42.9
NC(=O)C1C=C(C2CC2)N=N1	NC(=O)c1cc(C2CC2)[nH]n1	-28.7	-28.9
N=C(O)c1cc(C2CC2)n[nH]1	NC(=O)c1cc(C2CC2)[nH]n1	-12.8	-13.5
N=C(O)c1cc(C2CC2)[nH]n1	NC(=O)c1cc(C2CC2)[nH]n1	-12.5	-13.2